Computed conformers of CCO[C@@]1(S)CN[C@@H](NC(=O)NCN2CCC[C@H](COC)C2)N1 (gas phase, atoms numbered as in the SMILES, hydrogens last, ±0.004 eV):

conformer: shape, relative energy (eV)
- 1: C1-C2-O3-C4 173°; C2-O3-C4-S5 69°; O3-C4-S5-H29 -166°; N7-C8-N9-C10 171°; C8-N9-C10-O11 7°; C13 on N14 axial; C19 on C18 equatorial; hydrogen bond N23-H···O11 2.28 Å, 0.000
- 2: C1-C2-O3-C4 76°; C2-O3-C4-S5 51°; O3-C4-S5-H29 -90°; N7-C8-N9-C10 63°; C8-N9-C10-O11 153°; C13 on N14 equatorial; C19 on C18 equatorial; hydrogen bond N12-H···N7 2.02 Å, 0.016
- 3: C1-C2-O3-C4 168°; C2-O3-C4-S5 167°; O3-C4-S5-H29 -71°; N7-C8-N9-C10 -165°; C8-N9-C10-O11 160°; C13 on N14 axial; C19 on C18 equatorial; hydrogen bond N12-H···N23 2.19 Å, 0.112
- 4: C1-C2-O3-C4 -179°; C2-O3-C4-S5 61°; O3-C4-S5-H29 -95°; N7-C8-N9-C10 -135°; C8-N9-C10-O11 -13°; C13 on N14 axial; C19 on C18 equatorial, 0.201
- 5: C1-C2-O3-C4 64°; C2-O3-C4-S5 47°; O3-C4-S5-H29 168°; N7-C8-N9-C10 -146°; C8-N9-C10-O11 15°; C13 on N14 axial; C19 on C18 equatorial, 0.260